Calculated electron affinities of radicals (isolated molecules, 298.15 K, ±0.02 eV)

radical: anion; electron affinity (eV)
Cc1ccc([N]C(N)=S)cc1: Cc1ccc([N-]C(N)=S)cc1; 2.752
Cc1ccc(NC([NH])=S)cc1: Cc1ccc(NC([NH-])=S)cc1; 3.076
CC(=O)C=C([O])Br: CC(=O)C=C([O-])Br; 3.626
FC(F)(F)C[N]c1cccc(C2CC2)c1: FC(F)(F)C[N-]c1cccc(C2CC2)c1; 2.104
CP(C)c1oc(C#N)nc1[N]O: CP(C)c1oc(C#N)nc1[N-]O; 2.117
CP(C)c1oc(C#N)nc1N[O]: CP(C)c1oc(C#N)nc1N[O-]; 1.867